**Bonds broken and formed (computed, isolated molecules, 298.15 K, bond dissociation enthalpies in kJ/mol, ±2 kJ/mol)**

CSc1coc(SC)n1 + [H][H] (hydrogen) -> CS (methanethiol) + CSc1cocn1; broken S-C in CSc1coc(SC)n1 392, H-H in [H][H] (hydrogen) 435; formed S-H in CS (methanethiol) 360, C-H in CSc1cocn1 495; ΔH 827 - 855 = -28 kJ/mol

CSc1coc([N+](=O)[O-])n1 + Cl (hydrogen chloride) -> CSc1nc([N+](=O)[O-])oc1Cl + [H][H] (hydrogen); broken C-H in CSc1coc([N+](=O)[O-])n1 515, Cl-H in Cl (hydrogen chloride) 431; formed C-Cl in CSc1nc([N+](=O)[O-])oc1Cl 429, H-H in [H][H] (hydrogen) 435; ΔH 946 - 864 = 82 kJ/mol

CSc1cocn1 + CCl (chloromethane) -> C (methane) + CSc1coc(Cl)n1; broken H-C in CSc1cocn1 495, C-Cl in CCl (chloromethane) 350; formed H-C in C (methane) 438, C-Cl in CSc1coc(Cl)n1 414; ΔH 845 - 852 = -7 kJ/mol